Acidities (calculated, isolated molecules, 298.15 K, machine-learned potential, ±0.4 kcal/mol)

**C=CC(=C)CC#N**

ion formed        atom  deprotonation enthalpy (kcal/mol)
C=CC(=C)[CH-]C#N  C     355.3

**C=CC(=C)CC(C)=O**

ion formed            atom  deprotonation enthalpy (kcal/mol)
C=CC(=C)[CH-]C(C)=O   C     358.0
C=CC(=C)CC([CH2-])=O  C     365.9

**C=CC(=C)CO**

ion formed     atom  deprotonation enthalpy (kcal/mol)
C=CC(=C)C[O-]  O     371.9

**C=CC(=C)N**

ion formed     atom  deprotonation enthalpy (kcal/mol)
C=CC(=C)[NH-]  N     372.0

**C=CC(=C)NC(C)=O**

ion formed            atom  deprotonation enthalpy (kcal/mol)
C=CC(=C)[N-]C(C)=O    N     350.6
C=CC(=C)NC([CH2-])=O  C     370.2